**Proton affinities (computed, isolated molecules, 298.15 K, ±1.9 kJ/mol)**

CN(C)C(C#N)CBr

{"ion_formed": "C[NH+](C)C(C#N)CBr", "atom": "N", "proton_affinity_kj_per_mol": 901}
{"ion_formed": "CN(C)C(C#[NH+])CBr", "atom": "N", "proton_affinity_kj_per_mol": 800}

NCNCC1CC1

{"ion_formed": "NC[NH2+]CC1CC1", "atom": "N", "proton_affinity_kj_per_mol": 965}
{"ion_formed": "[NH3+]CNCC1CC1", "atom": "N", "proton_affinity_kj_per_mol": 939}